## Geometry and vibrations, computed (isolated molecules, Å, at the energy minimum)

### O=C(O)CSC(=O)C[N+](=O)[O-], C4H5NO5S

16
O=C(O)CSC(=O)C[N+](=O)[O-]
O 0.6907 2.1205 1.0917
H -0.9400 2.5269 -1.4897
S -1.4575 0.5569 -0.3105
H -1.8789 -2.0625 0.5666
O -0.2370 -3.6632 -0.4292
N -0.0522 -3.0777 0.6249
C -0.3350 1.7253 -1.0694
C -0.2785 -0.7236 -0.0126
O 1.5213 3.1079 -0.7455
O 0.7271 -3.4027 1.5028
H 0.2074 1.2440 -1.8801
C -0.8511 -1.8418 0.8407
O 0.8568 -0.7028 -0.4025
H 2.1374 3.4518 -0.0861
H -0.7700 -1.5698 1.8893
C 0.6594 2.3108 -0.0904

Harmonic vibrations (cm^-1): 25, 31, 44, 60, 88, 141, 218, 238, 279, 412, 453, 476, 509, 526, 613, 627, 644, 692, 794, 868, 890, 908, 953, 981, 1055, 1153, 1205, 1213, 1280, 1357, 1386, 1404, 1431, 1452, 1626, 1768, 1834, 3086, 3101, 3145, 3174, 3769
Zero-point energy: 274.6 kJ/mol
Entropy at 298.15 K (vibrations below 60 cm^-1 counted as 60): 453.7 J/(mol K)
Rotational constants (GHz): 2.108, 0.483, 0.447

### O=CCC(=O)SCCCl, C5H7ClO2S

16
O=CCC(=O)SCCCl
H -1.0987 2.7258 -0.3996
C 1.8291 -1.8178 -1.4577
C -1.6549 1.8367 -0.1196
O -0.6660 -1.2205 -0.0619
C 1.7093 -1.4578 0.0093
H 0.9140 -2.2210 -1.9186
C -1.1666 1.2659 1.1937
C 0.3974 -0.7552 0.2717
H 1.6809 -2.3920 0.5760
H -1.2397 2.0015 1.9917
S 0.5747 0.8017 1.0892
H -1.7365 0.3803 1.4651
H -1.5965 1.0961 -0.9102
O 2.8486 -1.6803 -2.0821
Cl -3.3688 2.3115 0.0349
H 2.5737 -0.8750 0.3181

Harmonic vibrations (cm^-1): 28, 50, 66, 89, 106, 199, 229, 252, 275, 370, 457, 527, 565, 717, 739, 751, 781, 834, 981, 1010, 1050, 1072, 1087, 1160, 1205, 1248, 1306, 1311, 1335, 1409, 1448, 1458, 1491, 1732, 1786, 2978, 3050, 3083, 3103, 3136, 3144, 3173
Zero-point energy: 303.8 kJ/mol
Entropy at 298.15 K (vibrations below 60 cm^-1 counted as 60): 437.2 J/(mol K)
Rotational constants (GHz): 2.495, 0.455, 0.424

### O=CCSC(=O)CCO, C5H8O3S

17
O=CCSC(=O)CCO
H 0.0110 -0.4988 1.7177
C 1.8783 0.4572 0.0059
H 2.7050 0.2492 -0.6733
C 1.8699 -0.5837 1.1337
O -1.8132 -0.9308 0.6962
O 0.8795 -0.3322 2.1023
H 2.8257 -0.5456 1.6519
C -2.0290 0.7240 -1.0521
O 0.3497 -0.5973 -1.5018
C 0.5935 0.3244 -0.7620
H -3.2861 -1.0461 -0.6567
C -2.4009 -0.5150 -0.2695
S -0.6105 1.5771 -0.3748
H 1.7570 -1.5767 0.6913
H -2.8753 1.4123 -1.0530
H -1.8373 0.4257 -2.0836
H 1.9827 1.4561 0.4276

Harmonic vibrations (cm^-1): 62, 89, 95, 134, 147, 220, 230, 274, 339, 435, 483, 506, 602, 649, 689, 719, 778, 880, 911, 934, 1002, 1051, 1079, 1128, 1213, 1222, 1231, 1289, 1347, 1401, 1408, 1412, 1442, 1475, 1513, 1744, 1783, 2960, 3034, 3060, 3061, 3112, 3114, 3126, 3758
Zero-point energy: 341.8 kJ/mol
Entropy at 298.15 K (vibrations below 60 cm^-1 counted as 60): 414.1 J/(mol K)
Rotational constants (GHz): 1.970, 1.131, 0.956

### O=CCSC(=O)Cc1ccc(Cl)cc1, C10H9ClO2S

23
O=CCSC(=O)Cc1ccc(Cl)cc1
C 1.3633 -1.8206 -1.9398
C 1.4992 0.8291 -1.1006
C 1.3265 -1.5106 -0.5849
C -3.3458 0.5459 0.9286
H 1.2402 -2.3094 0.1398
H 1.6152 1.3208 -3.1929
C 1.5356 0.5350 -2.4568
C -0.0661 0.7075 1.6188
O -4.5124 0.3024 0.7515
C 1.3088 0.1475 1.3157
H 1.4938 -0.7398 1.9200
H 1.5410 1.8599 -0.7752
H 2.0322 0.9173 1.5812
Cl 1.5034 -1.1658 -4.5533
C 1.4659 -0.7914 -2.8643
H 1.3112 -2.8449 -2.2768
H -3.3724 0.0580 3.0147
C 1.3962 -0.1890 -0.1528
H -2.6785 0.8194 0.0948
O -0.3748 1.8571 1.4268
H -2.3906 1.4956 2.5916
S -1.1996 -0.5170 2.2265
C -2.6921 0.4929 2.2875

Harmonic vibrations (cm^-1): 18, 21, 40, 50, 66, 93, 148, 203, 240, 279, 310, 346, 383, 389, 414, 469, 489, 513, 580, 642, 660, 695, 716, 760, 819, 822, 841, 860, 945, 964, 983, 1000, 1036, 1050, 1068, 1121, 1125, 1198, 1200, 1212, 1225, 1250, 1302, 1316, 1342, 1413, 1427, 1440, 1479, 1531, 1622, 1645, 1745, 1779, 2962, 3063, 3068, 3124, 3152, 3182, 3188, 3214, 3215
Zero-point energy: 439.4 kJ/mol
Entropy at 298.15 K (vibrations below 60 cm^-1 counted as 60): 504.5 J/(mol K)
Rotational constants (GHz): 0.908, 0.252, 0.226

### C#CCCC(N)=S, C5H7NS

14
C#CCCC(N)=S
H -1.1019 1.8408 0.8864
C 0.6610 1.0058 -0.0144
H -3.1485 -1.2842 -1.0289
H 0.4462 1.2601 -1.0543
H 1.5198 -2.1694 -0.5446
C -0.6636 0.8518 0.7530
C -2.4302 -0.6860 -0.5253
N 1.0182 -1.3008 -0.6043
S 2.9769 -0.2593 0.8028
H -0.4641 0.4529 1.7482
C 1.5236 -0.2328 0.0309
H 1.2320 1.8158 0.4275
C -1.6411 0.0051 0.0701
H 0.0718 -1.2999 -0.9469

Harmonic vibrations (cm^-1): 22, 112, 166, 248, 333, 352, 428, 436, 514, 619, 641, 644, 662, 730, 838, 930, 1000, 1027, 1058, 1187, 1241, 1314, 1351, 1393, 1432, 1482, 1487, 1652, 2170, 3051, 3057, 3100, 3147, 3461, 3554, 3695
Zero-point energy: 290.3 kJ/mol
Entropy at 298.15 K (vibrations below 60 cm^-1 counted as 60): 366.6 J/(mol K)
Rotational constants (GHz): 5.237, 1.180, 1.023

### N#CCC(N)=S, C3H4N2S

10
N#CCC(N)=S
C 0.4144 0.7598 -0.2169
H -1.6994 0.5946 -0.4278
C -0.9404 0.2708 0.2812
H -1.1529 0.7638 1.2276
N -0.9934 -2.3287 0.5661
C -1.0187 -1.1779 0.4558
S 0.6601 2.3624 -0.4680
N 1.3363 -0.1846 -0.4209
H 2.2435 0.0990 -0.7464
H 1.1506 -1.1592 -0.2507

Harmonic vibrations (cm^-1): 39, 156, 321, 336, 438, 438, 484, 524, 644, 818, 934, 938, 1000, 1232, 1264, 1351, 1427, 1456, 1653, 2294, 3090, 3136, 3560, 3700
Zero-point energy: 186.8 kJ/mol
Entropy at 298.15 K (vibrations below 60 cm^-1 counted as 60): 337.1 J/(mol K)
Rotational constants (GHz): 8.891, 1.584, 1.356